Conformers of CC(C)(C)c1cccc(C(=O)CC(F)(F)F)c1 (computed, gas phase, atoms numbered as in the SMILES, hydrogens last, machine-learned potential, ±0.4 kJ/mol)

conformer: shape | energy above the lowest (kJ/mol)
1: C1-C2-C5-C6 -180°; C8-C9-C10-O11 180°; C9-C10-C12-C13 -180°; C10-C12-C13-F14 -61° | 0.0
2: C1-C2-C5-C6 0°; C8-C9-C10-O11 180°; C9-C10-C12-C13 180°; C10-C12-C13-F14 -180° | 0.2
3: C1-C2-C5-C6 0°; C8-C9-C10-O11 -1°; C9-C10-C12-C13 89°; C10-C12-C13-F14 177° | 0.5
4: C1-C2-C5-C6 0°; C8-C9-C10-O11 179°; C9-C10-C12-C13 90°; C10-C12-C13-F14 58° | 0.8
5: C1-C2-C5-C6 120°; C8-C9-C10-O11 0°; C9-C10-C12-C13 180°; C10-C12-C13-F14 -61° | 1.1